**Computed conformers (isolated molecules, atoms numbered as in the SMILES, hydrogens last, machine-learned potential, ±0.004 eV)**

CC(C)(C)CN[C@@H]1C[C@@H]1NO:

| conformer | shape | energy above the lowest (eV) |
| --- | --- | --- |
| 1 | C1-C2-C5-N6 58°; C2-C5-N6-C7 175°; C5-N6-C7-C8 -83°; C8-C9-N10-O11 66°; C9-N10-O11-H29 125°; hydrogen bond N10-H···N6 2.28 Å | 0.000 |
| 2 | C1-C2-C5-N6 -60°; C2-C5-N6-C7 -177°; C5-N6-C7-C8 -79°; C8-C9-N10-O11 -162°; C9-N10-O11-H29 97° | 0.008 |
| 3 | C1-C2-C5-N6 -178°; C2-C5-N6-C7 -176°; C5-N6-C7-C8 161°; C8-C9-N10-O11 -165°; C9-N10-O11-H29 122° | 0.033 |
| 4 | C1-C2-C5-N6 -64°; C2-C5-N6-C7 -100°; C5-N6-C7-C8 -71°; C8-C9-N10-O11 -167°; C9-N10-O11-H29 106° | 0.054 |
| 5 | C1-C2-C5-N6 -59°; C2-C5-N6-C7 -90°; C5-N6-C7-C8 -171°; C8-C9-N10-O11 60°; C9-N10-O11-H29 124°; hydrogen bond N10-H···N6 2.27 Å | 0.062 |

CC(C)(C)CN[C@@H]1C[C@H]1NO:

| conformer | shape | energy above the lowest (eV) |
| --- | --- | --- |
| 1 | C1-C2-C5-N6 -59°; C2-C5-N6-C7 -170°; C5-N6-C7-C8 157°; C8-C9-N10-O11 161°; C9-N10-O11-H29 -121° | 0.000 |
| 2 | C1-C2-C5-N6 59°; C2-C5-N6-C7 173°; C5-N6-C7-C8 -86°; C8-C9-N10-O11 -90°; C9-N10-O11-H29 119° | 0.048 |
| 3 | C1-C2-C5-N6 62°; C2-C5-N6-C7 -171°; C5-N6-C7-C8 157°; C8-C9-N10-O11 139°; C9-N10-O11-H29 126° | 0.058 |
| 4 | C1-C2-C5-N6 -63°; C2-C5-N6-C7 173°; C5-N6-C7-C8 -86°; C8-C9-N10-O11 139°; C9-N10-O11-H29 124° | 0.069 |

C=CCS(=O)(=O)NCCl:

| conformer | shape | energy above the lowest (eV) |
| --- | --- | --- |
| 1 | C1-C2-C3-S4 -96°; C2-C3-S4-O5 -166°; C3-S4-N7-C8 -77°; S4-N7-C8-Cl9 82° | 0.000 |
| 2 | C1-C2-C3-S4 112°; C2-C3-S4-O5 -72°; C3-S4-N7-C8 78°; S4-N7-C8-Cl9 -85° | 0.032 |
| 3 | C1-C2-C3-S4 -112°; C2-C3-S4-O5 -63°; C3-S4-N7-C8 77°; S4-N7-C8-Cl9 -86° | 0.035 |
| 4 | C1-C2-C3-S4 112°; C2-C3-S4-O5 46°; C3-S4-N7-C8 96°; S4-N7-C8-Cl9 -122° | 0.077 |
| 5 | C1-C2-C3-S4 -105°; C2-C3-S4-O5 55°; C3-S4-N7-C8 98°; S4-N7-C8-Cl9 -115° | 0.089 |

CC[C@@]1(C)C[C@@H]([C@H](C)c2ccnnc2)c2ccccc21:

| conformer | shape | energy above the lowest (eV) |
| --- | --- | --- |
| 1 | C1-C2-C3-C4 -61°; C5-C6-C7-C8 -174°; C6-C7-C9-C10 75° | 0.000 |
| 2 | C1-C2-C3-C4 174°; C5-C6-C7-C8 64°; C6-C7-C9-C10 99° | 0.005 |
| 3 | C1-C2-C3-C4 175°; C5-C6-C7-C8 -55°; C6-C7-C9-C10 56° | 0.010 |
| 4 | C1-C2-C3-C4 -65°; C5-C6-C7-C8 -53°; C6-C7-C9-C10 52° | 0.013 |
| 5 | C1-C2-C3-C4 -65°; C5-C6-C7-C8 -54°; C6-C7-C9-C10 -130° | 0.023 |

CSC1=CCC[C@@H]1OC(C)=O:

| conformer | shape | energy above the lowest (eV) |
| --- | --- | --- |
| 1 | C1-S2-C3-C4 -138°; C6-C7-O8-C9 147°; C7-O8-C9-C10 174° | 0.000 |
| 2 | C1-S2-C3-C4 146°; C6-C7-O8-C9 83°; C7-O8-C9-C10 179° | 0.059 |
| 3 | C1-S2-C3-C4 -140°; C6-C7-O8-C9 79°; C7-O8-C9-C10 179° | 0.068 |
| 4 | C1-S2-C3-C4 116°; C6-C7-O8-C9 79°; C7-O8-C9-C10 178° | 0.076 |

CC(=O)O[C@@H](COC(F)(F)F)[C@@H]1CO1:

| conformer | shape | energy above the lowest (eV) |
| --- | --- | --- |
| 1 | C1-C2-O4-C5 178°; C2-O4-C5-C6 80°; O4-C5-C6-O7 65°; C5-C6-O7-C8 -177°; C6-O7-C8-F9 61° | 0.000 |
| 2 | C1-C2-O4-C5 -180°; C2-O4-C5-C6 77°; O4-C5-C6-O7 64°; C5-C6-O7-C8 -124°; C6-O7-C8-F9 -61° | 0.002 |
| 3 | C1-C2-O4-C5 177°; C2-O4-C5-C6 85°; O4-C5-C6-O7 -178°; C5-C6-O7-C8 -180°; C6-O7-C8-F9 -59° | 0.013 |
| 4 | C1-C2-O4-C5 -179°; C2-O4-C5-C6 151°; O4-C5-C6-O7 -175°; C5-C6-O7-C8 -167°; C6-O7-C8-F9 64° | 0.029 |
| 5 | C1-C2-O4-C5 180°; C2-O4-C5-C6 77°; O4-C5-C6-O7 50°; C5-C6-O7-C8 -171°; C6-O7-C8-F9 -58° | 0.040 |